Conformers (computed, gas phase, atoms numbered as in the SMILES, hydrogens last, machine-learned potential, ±0.1 kcal/mol)

O=S(=O)(N[C@H]1CCNCS1)[C@H]1CCC[C@@H](O[C@@H]2CC[C@@H](O)CC2)N1

conformer,shape,ΔE (kcal/mol)
1,O1-S2-N4-C5 -176°; S2-N4-C5-C6 -41°; O1-S2-C11-C12 -72°; C14-C15-O16-C17 -172°; C15-O16-C17-C18 -109°,0.00
2,O1-S2-N4-C5 144°; S2-N4-C5-C6 144°; O1-S2-C11-C12 33°; C14-C15-O16-C17 -171°; C15-O16-C17-C18 -99°,2.53
3,O1-S2-N4-C5 141°; S2-N4-C5-C6 70°; O1-S2-C11-C12 -56°; C14-C15-O16-C17 176°; C15-O16-C17-C18 -176°,6.39
4,O1-S2-N4-C5 134°; S2-N4-C5-C6 152°; O1-S2-C11-C12 -178°; C14-C15-O16-C17 -162°; C15-O16-C17-C18 -155°,7.68
5,O1-S2-N4-C5 -157°; S2-N4-C5-C6 83°; O1-S2-C11-C12 179°; C14-C15-O16-C17 -104°; C15-O16-C17-C18 -170°,8.07

O=S(=O)(N[C@H]1CCOC1)[C@H]1CC[C@H]2Oc3nscc3[C@H]21

conformer,shape,ΔE (kcal/mol)
1,O1-S2-N4-C5 -125°; S2-N4-C5-C6 179°; O1-S2-C10-C11 -170°,0.00
2,O1-S2-N4-C5 -137°; S2-N4-C5-C6 87°; O1-S2-C10-C11 -170°,1.82
3,O1-S2-N4-C5 -117°; S2-N4-C5-C6 171°; O1-S2-C10-C11 172°,2.14
4,O1-S2-N4-C5 -146°; S2-N4-C5-C6 -168°; O1-S2-C10-C11 -36°,2.45
5,O1-S2-N4-C5 -147°; S2-N4-C5-C6 77°; O1-S2-C10-C11 -38°,2.49

O=S(=O)(N[C@H]1CCOC1)[C@H]1CC[C@H]2Oc3nscc3[C@@H]21

conformer,shape,ΔE (kcal/mol)
1,O1-S2-N4-C5 143°; S2-N4-C5-C6 159°; O1-S2-C10-C11 51°,0.00
2,O1-S2-N4-C5 -14°; S2-N4-C5-C6 77°; O1-S2-C10-C11 -180°,0.41
3,O1-S2-N4-C5 -5°; S2-N4-C5-C6 72°; O1-S2-C10-C11 -65°,0.53
4,O1-S2-N4-C5 -15°; S2-N4-C5-C6 -167°; O1-S2-C10-C11 179°,0.65